Enthalpies of isomers (calculated, gas phase, 298.15 K):

C10H11F3N4O2 (±1.2 kJ/mol)

isomer: ΔH relative to the lowest isomer listed (kJ/mol)
CC/C(=N\OC(N)=O)c1cc(C)c(C(F)(F)F)nn1: 0.0
CC/C(=N/OC(N)=O)c1cc(C)c(C(F)(F)F)nn1: 5.6

C12H9F3O (±3 kJ/mol)

OCc1cccc2ccc(C(F)(F)F)cc12: 0.0
COc1ccc2cccc(C(F)(F)F)c2c1: 24.7